**Computed bond dissociation enthalpy by substituent (gas phase, 298.15 K, from a machine-learned potential, ±0.5 kcal/mol)**

substituent,molecule,product,bond dissociation enthalpy (kcal/mol)
tert-butyl,CC(=O)OCC(O)CC(C)(C)C,CC(=O)OC[CH]CC(C)(C)C + [OH],94.3
benzyl,CC(=O)OCC(O)CCc1ccccc1,CC(=O)OC[CH]CCc1ccccc1 + [OH],95.5
H,CC(=O)OCC(C)O,C[CH]COC(C)=O + [OH],96.8
cyclopropyl,CC(=O)OCC(O)CC1CC1,CC(=O)OC[CH]CC1CC1 + [OH],97.1
dimethylamino,CC(=O)OCC(O)CN(C)C,CC(=O)OC[CH]CN(C)C + [OH],97.2
vinyl,C=CCC(O)COC(C)=O,C=CC[CH]COC(C)=O + [OH],97.3
mercapto,CC(=O)OCC(O)CS,CC(=O)OC[CH]CS + [OH],97.4
carboxy,CC(=O)OCC(O)CC(=O)O,CC(=O)OC[CH]CC(=O)O + [OH],97.5
carbamoyl,CC(=O)OCC(O)CC(N)=O,CC(=O)OC[CH]CC(N)=O + [OH],97.5
ethynyl,C#CCC(O)COC(C)=O,C#CC[CH]COC(C)=O + [OH],98.1
aminomethyl,CC(=O)OCC(O)CCN,CC(=O)OC[CH]CCN + [OH],98.4
cyano,CC(=O)OCC(O)CC#N,CC(=O)OC[CH]CC#N + [OH],98.5

substituent,molecule,product,bond dissociation enthalpy (kcal/mol)
aminomethyl,NCc1cccc(CCCc2ccccc2)c1,NCc1cccc(C[CH]Cc2ccccc2)c1 + [H],98.1
carbamoyl,NC(=O)c1cccc(CCCc2ccccc2)c1,NC(=O)c1cccc(C[CH]Cc2ccccc2)c1 + [H],98.2
methylthio,CSc1cccc(CCCc2ccccc2)c1,CSc1cccc(C[CH]Cc2ccccc2)c1 + [H],98.4
nitro,O=[N+]([O-])c1cccc(CCCc2ccccc2)c1,O=[N+]([O-])c1cccc(C[CH]Cc2ccccc2)c1 + [H],98.5
methoxy,COc1cccc(CCCc2ccccc2)c1,COc1cccc(C[CH]Cc2ccccc2)c1 + [H],98.7
bromo,Brc1cccc(CCCc2ccccc2)c1,Brc1cccc(C[CH]Cc2ccccc2)c1 + [H],98.9
cyano,N#Cc1cccc(CCCc2ccccc2)c1,N#Cc1cccc(C[CH]Cc2ccccc2)c1 + [H],99.0
isopropyl,CC(C)c1cccc(CCCc2ccccc2)c1,CC(C)c1cccc(C[CH]Cc2ccccc2)c1 + [H],99.1
amino,Nc1cccc(CCCc2ccccc2)c1,Nc1cccc(C[CH]Cc2ccccc2)c1 + [H],99.2
H,c1ccc(CCCc2ccccc2)cc1,[CH](Cc1ccccc1)Cc1ccccc1 + [H],99.3
carboxy,O=C(O)c1cccc(CCCc2ccccc2)c1,O=C(O)c1cccc(C[CH]Cc2ccccc2)c1 + [H],99.3
chloro,Clc1cccc(CCCc2ccccc2)c1,Clc1cccc(C[CH]Cc2ccccc2)c1 + [H],99.4

substituent,molecule,product,bond dissociation enthalpy (kcal/mol)
H,CNC(=O)CC=[N+]=[N-],C[N]C(=O)CC=[N+]=[N-] + [H],106.6
cyclopropyl,[N-]=[N+]=CCC(=O)NCC1CC1,[N-]=[N+]=CCC(=O)[N]CC1CC1 + [H],107.1
isopropyl,CC(C)CNC(=O)CC=[N+]=[N-],CC(C)C[N]C(=O)CC=[N+]=[N-] + [H],107.2
benzyl,[N-]=[N+]=CCC(=O)NCCc1ccccc1,[N-]=[N+]=CCC(=O)[N]CCc1ccccc1 + [H],107.3
dimethylamino,CN(C)CNC(=O)CC=[N+]=[N-],CN(C)C[N]C(=O)CC=[N+]=[N-] + [H],108.5
acetoxy,CC(=O)OCNC(=O)CC=[N+]=[N-],CC(=O)OC[N]C(=O)CC=[N+]=[N-] + [H],110.3
fluoro,[N-]=[N+]=CCC(=O)NCF,[N-]=[N+]=CCC(=O)[N]CF + [H],110.3
methylsulfonyl,CS(=O)(=O)CNC(=O)CC=[N+]=[N-],CS(=O)(=O)C[N]C(=O)CC=[N+]=[N-] + [H],110.5